Bond dissociation enthalpies, computed (isolated molecules, 298.15 K, ±0.03 eV)

c1cnnc(C2CC2)c1:

bond,radicals formed,bond dissociation enthalpy (eV)
C-C,[c]1cccnn1 + [CH]1CC1,4.865
C-H,[c]1cnnc(C2CC2)c1 + [H],4.819
C-H,[c]1ccc(C2CC2)nn1 + [H],4.734
C-H,c1cnnc([C]2CC2)c1 + [H],4.413
C-H,[CH]1CC1c1cccnn1 + [H],4.765
C-H,[c]1ccnnc1C1CC1 + [H],4.811

CS(=O)(=O)CSCCc1ccccc1:

bond,radicals formed,bond dissociation enthalpy (eV)
C-S,[CH3] + O=[S](=O)CSCCc1ccccc1,3.128
C-S,C[S](=O)=O + [CH2]SCCc1ccccc1,2.873
C-S,[CH2]S(C)(=O)=O + [S]CCc1ccccc1,3.411
C-S,CS(=O)(=O)C[S] + [CH2]Cc1ccccc1,3.422
C-C,[CH2]SCS(C)(=O)=O + [CH2]c1ccccc1,3.206
C-C,[CH2]CSCS(C)(=O)=O + [c]1ccccc1,4.470
C-H,[CH2]S(=O)(=O)CSCCc1ccccc1 + [H],4.543
C-H,CS(=O)(=O)[CH]SCCc1ccccc1 + [H],4.082
C-H,CS(=O)(=O)CS[CH]Cc1ccccc1 + [H],4.117
C-H,CS(=O)(=O)CSC[CH]c1ccccc1 + [H],3.824
C-H,CS(=O)(=O)CSCCc1[c]cccc1 + [H],4.895
C-H,CS(=O)(=O)CSCCc1c[c]ccc1 + [H],4.883
C-H,CS(=O)(=O)CSCCc1cc[c]cc1 + [H],4.903

CC(=O)OCN(C)C(=O)Cc1ccccc1:

bond,radicals formed,bond dissociation enthalpy (eV)
C-C,[CH3] + CN(CO[C]=O)C(=O)Cc1ccccc1,4.136
C-O,C[C]=O + CN(C[O])C(=O)Cc1ccccc1,4.374
C-O,CC([O])=O + [CH2]N(C)C(=O)Cc1ccccc1,3.692
C-N,[CH2]OC(C)=O + C[N]C(=O)Cc1ccccc1,4.040
C-N,CC(=O)OC[N]C(=O)Cc1ccccc1 + [CH3],3.968
C-N,C[N]COC(C)=O + O=[C]Cc1ccccc1,4.074
C-C,CC(=O)OCN(C)[C]=O + [CH2]c1ccccc1,3.300
C-C,[CH2]C(=O)N(C)COC(C)=O + [c]1ccccc1,4.403
C-H,[CH2]C(=O)OCN(C)C(=O)Cc1ccccc1 + [H],4.287
C-H,CC(=O)O[CH]N(C)C(=O)Cc1ccccc1 + [H],4.281
C-H,[CH2]N(COC(C)=O)C(=O)Cc1ccccc1 + [H],4.138
C-H,CC(=O)OCN(C)C(=O)[CH]c1ccccc1 + [H],3.804
C-H,CC(=O)OCN(C)C(=O)Cc1[c]cccc1 + [H],4.896
C-H,CC(=O)OCN(C)C(=O)Cc1c[c]ccc1 + [H],4.884
C-H,CC(=O)OCN(C)C(=O)Cc1cc[c]cc1 + [H],4.894